# Vibrations, calculated (gas phase, harmonic)

## CN/C(=N/c1cnccn1)[C@@H]1CCC[C@@H](C#N)C1, C13H17N5

Vibrational wavenumbers, cm⁻¹: 34, 46, 59, 86, 107, 112, 125, 156, 170, 196, 206, 242, 263, 294, 315, 355, 375, 397, 425, 430, 476, 499, 553, 582, 614, 630, 665, 693, 740, 777, 783, 806, 855, 868, 887, 902, 928, 948, 950, 974, 980, 1005, 1029, 1056, 1077, 1079, 1112, 1126, 1146, 1158, 1172, 1174, 1186, 1210, 1214, 1248, 1285, 1298, 1313, 1320, 1335, 1346, 1355, 1362, 1376, 1383, 1400, 1408, 1437, 1461, 1482, 1484, 1487, 1496, 1502, 1506, 1518, 1560, 1571, 1624, 1665, 2286, 3001, 3034, 3038, 3039, 3043, 3066, 3072, 3083, 3091, 3097, 3116, 3122, 3150, 3181, 3184, 3201, 3684
Zero-point energy: 771.3 kJ/mol
Entropy at 298.15 K (vibrations below 60 cm^-1 counted as 60): 543.6 J/(mol K)
Rotational constants (GHz): 0.526, 0.376, 0.247

## CN/C(=N/c1cnccn1)[C@@H]1CCC[C@H](C#N)C1, C13H17N5

Vibrational wavenumbers, cm⁻¹: 29, 36, 65, 76, 100, 122, 123, 134, 158, 189, 204, 224, 265, 294, 313, 346, 360, 390, 427, 431, 481, 495, 538, 546, 552, 623, 632, 713, 730, 776, 797, 820, 859, 875, 887, 914, 939, 953, 959, 973, 980, 1027, 1029, 1064, 1078, 1092, 1115, 1127, 1142, 1160, 1162, 1175, 1188, 1213, 1228, 1270, 1286, 1303, 1312, 1315, 1330, 1342, 1352, 1364, 1370, 1386, 1397, 1407, 1438, 1462, 1484, 1485, 1489, 1496, 1502, 1507, 1519, 1558, 1576, 1624, 1666, 2289, 3010, 3029, 3031, 3037, 3046, 3046, 3071, 3083, 3090, 3098, 3116, 3118, 3152, 3173, 3185, 3200, 3691
Zero-point energy: 770.6 kJ/mol
Entropy at 298.15 K (vibrations below 60 cm^-1 counted as 60): 549.3 J/(mol K)
Rotational constants (GHz): 0.533, 0.288, 0.227